# Computed conformers (isolated molecules, atoms numbered as in the SMILES, hydrogens last, ±0.1 kcal/mol)

## O/C=C\C=N\S

conformer	shape	energy above the lowest (kcal/mol)
1	H7-O1-C2-C3 0°; C2-C3-C4-N5 0°; C4-N5-S6-H11 179°; hydrogen bond O1-H···N5 1.79 Å	0.00
2	H7-O1-C2-C3 -180°; C2-C3-C4-N5 180°; C4-N5-S6-H11 179°	7.14
3	H7-O1-C2-C3 0°; C2-C3-C4-N5 -180°; C4-N5-S6-H11 180°	7.52

11
O/C=C\C=N\S conformer 1, 0.00 kcal/mol
O -0.081 -1.112 1.585
C -1.215 -0.739 0.996
C -1.294 0.032 -0.111
C -0.130 0.545 -0.788
N 1.061 0.285 -0.357
S 2.353 0.945 -1.244
H 0.654 -0.722 1.060
H -2.098 -1.117 1.492
H -2.268 0.275 -0.504
H -0.288 1.159 -1.676
H 3.306 0.449 -0.453

11
O/C=C\C=N\S conformer 2, 7.14 kcal/mol
O -0.874 -0.791 -1.969
C -0.776 0.490 -1.520
C -0.235 0.781 -0.331
C 0.289 -0.220 0.571
N 0.801 0.144 1.693
S 1.383 -1.113 2.677
H -1.283 -0.794 -2.835
H -1.159 1.262 -2.174
H -0.182 1.815 -0.025
H 0.229 -1.264 0.260
H 1.808 -0.309 3.654

11
O/C=C\C=N\S conformer 3, 7.52 kcal/mol
O 0.923 -0.328 -2.330
C 0.047 0.577 -1.834
C -0.394 0.684 -0.570
C 0.000 -0.175 0.521
N -0.487 0.009 1.696
S 0.049 -1.064 2.897
H 1.208 -0.926 -1.636
H -0.287 1.254 -2.606
H -1.100 1.469 -0.344
H 0.718 -0.980 0.331
H -0.677 -0.519 3.875

## CC/C=N/CS(C)(=O)=O

conformer	shape	energy above the lowest (kcal/mol)
1	C1-C2-C3-N4 1°; C3-N4-C5-S6 101°; N4-C5-S6-C7 59°	0.00
2	C1-C2-C3-N4 116°; C3-N4-C5-S6 102°; N4-C5-S6-C7 59°	0.27
3	C1-C2-C3-N4 -121°; C3-N4-C5-S6 102°; N4-C5-S6-C7 58°	0.44
4	C1-C2-C3-N4 -112°; C3-N4-C5-S6 -89°; N4-C5-S6-C7 179°	3.87
5	C1-C2-C3-N4 -123°; C3-N4-C5-S6 90°; N4-C5-S6-C7 -176°	4.11

## CC/C=N\CS(C)(=O)=O

conformer	shape	energy above the lowest (kcal/mol)
1	C1-C2-C3-N4 125°; C3-N4-C5-S6 -91°; N4-C5-S6-C7 -57°	0.00
2	C1-C2-C3-N4 -135°; C3-N4-C5-S6 -88°; N4-C5-S6-C7 -58°	0.48
3	C1-C2-C3-N4 106°; C3-N4-C5-S6 93°; N4-C5-S6-C7 57°	0.69

## N#C[C@]1(C(N)=O)C[C@@](NO)(SC2CCCC2)CCC[C@@H]1C(=O)CO

conformer	shape	energy above the lowest (kcal/mol)
1	C2-C3-C4-N5 -22°; C3-C4-N5-H25 178°; C7-C8-N9-O10 42°; C8-N9-O10-H30 93°; C7-C8-S11-C12 -180°; hydrogen bond O24-H···O22 2.06 Å	0.00
2	C2-C3-C4-N5 -19°; C3-C4-N5-H25 24°; C7-C8-N9-O10 177°; C8-N9-O10-H30 122°; C7-C8-S11-C12 -54°	2.14
3	C2-C3-C4-N5 -28°; C3-C4-N5-H25 -177°; C7-C8-N9-O10 -49°; C8-N9-O10-H30 -114°; C7-C8-S11-C12 -176°; hydrogen bond O24-H···O22 2.02 Å	3.75
4	C2-C3-C4-N5 -31°; C3-C4-N5-H25 -173°; C7-C8-N9-O10 -59°; C8-N9-O10-H30 -123°; C7-C8-S11-C12 174°; hydrogen bond O24-H···O22 2.04 Å	3.99
5	C2-C3-C4-N5 -18°; C3-C4-N5-H25 179°; C7-C8-N9-O10 63°; C8-N9-O10-H30 43°; C7-C8-S11-C12 -175°; hydrogen bond O24-H···O22 2.00 Å	4.33

## C#CCC[C@H](Br)CC=O

conformer	shape	energy above the lowest (kcal/mol)
1	C2-C3-C4-C5 -180°; C3-C4-C5-Br6 -66°; C4-C5-C7-C8 -73°; C5-C7-C8-O9 -5°	0.00
2	C2-C3-C4-C5 -60°; C3-C4-C5-Br6 -64°; C4-C5-C7-C8 -167°; C5-C7-C8-O9 15°	0.14
3	C2-C3-C4-C5 -59°; C3-C4-C5-Br6 -65°; C4-C5-C7-C8 -68°; C5-C7-C8-O9 122°	0.56
4	C2-C3-C4-C5 54°; C3-C4-C5-Br6 179°; C4-C5-C7-C8 54°; C5-C7-C8-O9 -105°	0.57
5	C2-C3-C4-C5 -176°; C3-C4-C5-Br6 -63°; C4-C5-C7-C8 -165°; C5-C7-C8-O9 15°	0.65

18
C#CCC[C@H](Br)CC=O conformer 1, 0.00 kcal/mol
C -2.073 3.292 0.422
C -1.378 2.373 0.776
C -0.525 1.256 1.172
C -0.030 0.463 -0.035
C 0.858 -0.706 0.342
Br 2.535 -0.052 1.122
C 1.203 -1.591 -0.839
C 0.045 -2.439 -1.297
O -1.021 -2.497 -0.734
H -2.688 4.104 0.122
H -1.084 0.595 1.837
H 0.326 1.637 1.738
H -0.892 0.061 -0.570
H 0.508 1.122 -0.718
H 0.402 -1.298 1.132
H 2.017 -2.278 -0.590
H 1.561 -0.997 -1.683
H 0.237 -3.046 -2.199

18
C#CCC[C@H](Br)CC=O conformer 2, 0.14 kcal/mol
C -0.396 -3.246 -0.420
C 0.351 -2.371 -0.781
C 1.236 -1.279 -1.180
C 1.158 -0.096 -0.215
C -0.222 0.521 -0.099
Br -0.757 1.277 -1.828
C -0.280 1.619 0.939
C -1.677 2.044 1.313
O -2.669 1.415 1.043
H -1.051 -4.025 -0.120
H 0.972 -0.951 -2.185
H 2.262 -1.644 -1.218
H 1.444 -0.437 0.784
H 1.875 0.668 -0.521
H -0.977 -0.235 0.103
H 0.291 2.494 0.623
H 0.187 1.264 1.866
H -1.745 2.979 1.895

18
C#CCC[C@H](Br)CC=O conformer 3, 0.56 kcal/mol
C 1.064 -2.817 1.025
C 0.098 -2.102 1.123
C -1.050 -1.201 1.208
C -0.976 -0.079 0.173
C 0.258 0.794 0.295
Br 0.226 1.761 1.998
C 0.374 1.805 -0.836
C 0.654 1.103 -2.141
O -0.042 1.191 -3.122
H 1.904 -3.462 0.953
H -1.099 -0.775 2.210
H -1.966 -1.772 1.054
H -1.867 0.547 0.246
H -0.971 -0.520 -0.828
H 1.153 0.178 0.360
H -0.537 2.394 -0.930
H 1.211 2.477 -0.634
H 1.566 0.477 -2.156

18
C#CCC[C@H](Br)CC=O conformer 4, 0.57 kcal/mol
C -1.708 1.269 2.329
C -0.873 1.405 1.470
C 0.148 1.520 0.430
C 1.098 0.315 0.399
C 0.360 -1.007 0.281
Br 1.684 -2.455 0.234
C -0.564 -1.113 -0.928
C 0.148 -0.814 -2.220
O 0.011 0.225 -2.824
H -2.446 1.172 3.086
H -0.334 1.639 -0.541
H 0.735 2.423 0.602
H 1.780 0.434 -0.443
H 1.699 0.296 1.307
H -0.212 -1.204 1.184
H -0.984 -2.119 -0.967
H -1.377 -0.396 -0.808
H 0.836 -1.591 -2.591

## Br[C@]12CCC[C@H]1CCS2

conformer	shape	energy above the lowest (kcal/mol)
1	differs in other angles	0.00
2	differs in other angles	0.01